# Calculated interaction energies (gas phase, molecules kept rigid in the shapes that they have in contact, zero with the same shapes far apart, machine-learned potential, ±0.1 kcal/mol)

## ClC[C@@H]1CS1 and CC=O, Cl···C

distance (Å)  energy (kcal/mol)
2.90          -2.8
3.10          -4.7
3.30          -5.1
3.50          -4.8
3.70          -4.3
4.00          -3.4
4.30          -2.6
4.80          -1.6
5.30          -1.0
6.30          -0.4
7.30          -0.2
9.30          -0.1

## C[C@@H]1C=N1 and c1ccccc1, C···C

distance (Å)  energy (kcal/mol)
2.99          -1.8
3.19          -3.1
3.39          -3.4
3.59          -3.3
3.79          -2.9
4.09          -2.3
4.39          -1.8
4.89          -1.1
5.39          -0.7
6.39          -0.3
7.39          -0.2
9.39          -0.1

## NC=O and Clc1ccccc1, C···Cl

distance (Å)  energy (kcal/mol)
3.74          -2.3
3.94          -3.7
4.14          -4.0
4.34          -3.8
4.54          -3.4
4.84          -2.7
5.14          -2.1
5.64          -1.3
6.14          -0.8
7.14          -0.3
8.14          -0.1
10.14         0.0